Proton affinities (computed, gas phase, 298.15 K, ±0.5 kcal/mol):

CN(C)c1cncnn1

ion formed,atom,proton affinity (kcal/mol)
CN(C)c1cnc[nH+]n1,N,223.2
CN(C)c1cncn[nH+]1,N,223.0
CN(C)c1c[nH+]cnn1,N,212.0
C[NH+](C)c1cncnn1,N,208.2

CN(C)c1cnn(C)n1

ion formed,atom,proton affinity (kcal/mol)
Cn1ncc([NH+](C)C)n1,N,219.1
CN(C)c1cnn(C)[nH+]1,N,216.6

CN(C)c1cnnc(C(N)=O)c1

ion formed,atom,proton affinity (kcal/mol)
CN(C)c1cn[nH+]c(C(N)=O)c1,N,231.8
CN(C)c1c[nH+]nc(C(N)=O)c1,N,226.8
CN(C)c1cnnc(C(N)=[OH+])c1,O,216.4
C[NH+](C)c1cnnc(C(N)=O)c1,N,207.2